# Acidities (computed, gas phase, 298.15 K, machine-learned potential, ±2 kJ/mol)

## c1ccc(OCC2CCNSCC2)cc1

ion formed,atom,deprotonation enthalpy (kJ/mol)
c1ccc(OCC2CC[N-]SCC2)cc1,N,1541.8

## Nc1ccc(C2CC2)[nH]1

ion formed,atom,deprotonation enthalpy (kJ/mol)
Nc1ccc(C2CC2)[n-]1,N,1485.3
[NH-]c1ccc(C2CC2)[nH]1,N,1544.8

## C#CCS(=O)(=O)NCC=C

ion formed,atom,deprotonation enthalpy (kJ/mol)
C#CCS(=O)(=O)[N-]CC=C,N,1429.3
C#C[CH-]S(=O)(=O)NCC=C,C,1458.3
[C-]#CCS(=O)(=O)NCC=C,C,1505.5